Conformers, computed (isolated molecules, atoms numbered as in the SMILES, hydrogens last, machine-learned potential, ±0.1 kcal/mol):

CO[C@@]12CCN[C@@](S)(SC)[C@@H]1CCNC2:

{"conformer": "1", "shape": "C1-O2-C3-C4 177°; N6-C7-S8-H24 -43°; N6-C7-S9-C10 -46°", "delta_e_kcal_per_mol": 0.00}
{"conformer": "2", "shape": "C1-O2-C3-C4 176°; N6-C7-S8-H24 158°; N6-C7-S9-C10 -51°", "delta_e_kcal_per_mol": 1.24}
{"conformer": "3", "shape": "C1-O2-C3-C4 64°; N6-C7-S8-H24 176°; N6-C7-S9-C10 -61°; hydrogen bond N6-H···O2 2.22 Å", "delta_e_kcal_per_mol": 2.30}
{"conformer": "4", "shape": "C1-O2-C3-C4 65°; N6-C7-S8-H24 156°; N6-C7-S9-C10 65°", "delta_e_kcal_per_mol": 2.30}
{"conformer": "5", "shape": "C1-O2-C3-C4 -167°; N6-C7-S8-H24 51°; N6-C7-S9-C10 178°; hydrogen bond N6-H···O2 2.24 Å", "delta_e_kcal_per_mol": 2.94}

CO[C@@]12CCN[C@@](S)(SC)[C@H]1CCNC2:

{"conformer": "1", "shape": "C1-O2-C3-C4 51°; N6-C7-S8-H24 -43°; N6-C7-S9-C10 -53°; O2 on C3 axial; C15 on C3 equatorial; S8 on C7 equatorial; S9 on C7 axial; C12 on C11 equatorial; O2 on C3 axial; C4 on C3 equatorial; C7 on C11 equatorial", "delta_e_kcal_per_mol": 0.00}
{"conformer": "2", "shape": "C1-O2-C3-C4 49°; N6-C7-S8-H24 -180°; N6-C7-S9-C10 -60°; O2 on C3 axial; C15 on C3 equatorial; S8 on C7 equatorial; S9 on C7 axial; C12 on C11 equatorial; O2 on C3 axial; C4 on C3 equatorial; C7 on C11 equatorial", "delta_e_kcal_per_mol": 2.98}
{"conformer": "3", "shape": "C1-O2-C3-C4 49°; N6-C7-S8-H24 -69°; N6-C7-S9-C10 -176°; O2 on C3 axial; C15 on C3 equatorial; S8 on C7 equatorial; S9 on C7 axial; C12 on C11 equatorial; O2 on C3 axial; C4 on C3 equatorial; C7 on C11 equatorial", "delta_e_kcal_per_mol": 3.82}
{"conformer": "4", "shape": "C1-O2-C3-C4 49°; N6-C7-S8-H24 60°; N6-C7-S9-C10 -177°; O2 on C3 axial; C15 on C3 equatorial; S8 on C7 equatorial; S9 on C7 axial; C12 on C11 equatorial; O2 on C3 axial; C4 on C3 equatorial; C7 on C11 equatorial", "delta_e_kcal_per_mol": 5.99}
{"conformer": "5", "shape": "C1-O2-C3-C4 63°; N6-C7-S8-H24 -85°; N6-C7-S9-C10 26°; O2 on C3 axial; C15 on C3 equatorial; S8 on C7 equatorial; S9 on C7 axial; C12 on C11 equatorial; O2 on C3 axial; C4 on C3 equatorial; C7 on C11 equatorial", "delta_e_kcal_per_mol": 7.48}

CO[C@@]12CCN[C@](S)(SC)[C@@H]1CCNC2:

{"conformer": "1", "shape": "C1-O2-C3-C4 170°; N6-C7-S8-H24 -86°; N6-C7-S9-C10 -41°; O2 on C3 axial; C15 on C3 equatorial; S8 on C7 axial; S9 on C7 equatorial; C12 on C11 axial; O2 on C3 equatorial; C4 on C3 axial; C7 on C11 equatorial", "delta_e_kcal_per_mol": 0.00}
{"conformer": "2", "shape": "C1-O2-C3-C4 61°; N6-C7-S8-H24 47°; N6-C7-S9-C10 45°; O2 on C3 equatorial; C15 on C3 axial; S8 on C7 equatorial; S9 on C7 axial; C12 on C11 equatorial; O2 on C3 axial; C4 on C3 equatorial; C7 on C11 axial", "delta_e_kcal_per_mol": 0.05}
{"conformer": "3", "shape": "C1-O2-C3-C4 48°; N6-C7-S8-H24 -73°; N6-C7-S9-C10 -176°; O2 on C3 axial; C15 on C3 equatorial; S8 on C7 axial; S9 on C7 equatorial; C12 on C11 axial; O2 on C3 equatorial; C4 on C3 axial; C7 on C11 equatorial", "delta_e_kcal_per_mol": 2.92}
{"conformer": "4", "shape": "C1-O2-C3-C4 60°; N6-C7-S8-H24 58°; N6-C7-S9-C10 153°; O2 on C3 equatorial; C15 on C3 axial; S8 on C7 equatorial; S9 on C7 axial; C12 on C11 equatorial; O2 on C3 axial; C4 on C3 equatorial; C7 on C11 axial", "delta_e_kcal_per_mol": 3.69}
{"conformer": "5", "shape": "C1-O2-C3-C4 -75°; N6-C7-S8-H24 46°; N6-C7-S9-C10 47°", "delta_e_kcal_per_mol": 5.50}

Fc1ccc2cccc(-c3ccccc3)c2c1:

{"conformer": "1", "shape": "C8-C9-C10-C11 -56°", "delta_e_kcal_per_mol": 0.00}
{"conformer": "2", "shape": "C8-C9-C10-C11 90°", "delta_e_kcal_per_mol": 0.61}

NC[C@@H]1CC[C@@H](C(=O)C[N+](=O)[O-])C[C@H]1Br:

{"conformer": "1", "shape": "H16-N1-C2-C3 153°; N1-C2-C3-C4 63°; C5-C6-C7-O8 102°; C6-C7-C9-N10 -28°; C7-C9-N10-O11 101°; C2 on C3 equatorial; C7 on C6 equatorial; Br15 on C14 equatorial", "delta_e_kcal_per_mol": 0.00}
{"conformer": "2", "shape": "H16-N1-C2-C3 -74°; N1-C2-C3-C4 -65°; C5-C6-C7-O8 20°; C6-C7-C9-N10 29°; C7-C9-N10-O11 78°; C2 on C3 equatorial; C7 on C6 equatorial; Br15 on C14 equatorial", "delta_e_kcal_per_mol": 0.64}
{"conformer": "3", "shape": "H16-N1-C2-C3 68°; N1-C2-C3-C4 71°; C5-C6-C7-O8 101°; C6-C7-C9-N10 -27°; C7-C9-N10-O11 -77°; C2 on C3 equatorial; C7 on C6 equatorial; Br15 on C14 equatorial", "delta_e_kcal_per_mol": 0.75}
{"conformer": "4", "shape": "H16-N1-C2-C3 59°; N1-C2-C3-C4 -63°; C5-C6-C7-O8 19°; C6-C7-C9-N10 29°; C7-C9-N10-O11 78°; C2 on C3 equatorial; C7 on C6 equatorial; Br15 on C14 equatorial", "delta_e_kcal_per_mol": 1.18}
{"conformer": "5", "shape": "H16-N1-C2-C3 59°; N1-C2-C3-C4 -64°; C5-C6-C7-O8 101°; C6-C7-C9-N10 -27°; C7-C9-N10-O11 -77°; C2 on C3 equatorial; C7 on C6 equatorial; Br15 on C14 equatorial", "delta_e_kcal_per_mol": 1.22}

NC[C@@H]1CC[C@H](C(=O)C[N+](=O)[O-])C[C@H]1Br:

{"conformer": "1", "shape": "H16-N1-C2-C3 80°; N1-C2-C3-C4 -59°; C5-C6-C7-O8 -111°; C6-C7-C9-N10 33°; C7-C9-N10-O11 -109°; C2 on C3 equatorial; C7 on C6 axial; Br15 on C14 equatorial", "delta_e_kcal_per_mol": 0.00}
{"conformer": "2", "shape": "H16-N1-C2-C3 -61°; N1-C2-C3-C4 -63°; C5-C6-C7-O8 -111°; C6-C7-C9-N10 31°; C7-C9-N10-O11 -108°; C2 on C3 equatorial; C7 on C6 axial; Br15 on C14 equatorial", "delta_e_kcal_per_mol": 0.53}
{"conformer": "3", "shape": "H16-N1-C2-C3 85°; N1-C2-C3-C4 70°; C5-C6-C7-O8 -6°; C6-C7-C9-N10 125°; C7-C9-N10-O11 123°; C2 on C3 equatorial; C7 on C6 axial; Br15 on C14 equatorial", "delta_e_kcal_per_mol": 0.97}
{"conformer": "4", "shape": "H16-N1-C2-C3 157°; N1-C2-C3-C4 -177°; C5-C6-C7-O8 -89°; C6-C7-C9-N10 -168°; C7-C9-N10-O11 84°; C2 on C3 axial; C7 on C6 equatorial; Br15 on C14 axial", "delta_e_kcal_per_mol": 1.12}
{"conformer": "5", "shape": "H16-N1-C2-C3 -69°; N1-C2-C3-C4 -172°; C5-C6-C7-O8 -75°; C6-C7-C9-N10 -29°; C7-C9-N10-O11 -67°; C2 on C3 axial; C7 on C6 equatorial; Br15 on C14 axial", "delta_e_kcal_per_mol": 1.42}